Bonds broken and formed, calculated (gas phase, 298.15 K, bond dissociation enthalpies in kcal/mol, ±0.6 kcal/mol)

O=C(O)c1ccc(OP(=O)(O)O)cc1 + hydrogen, [H][H] -> formic acid, O=CO + phenyl phosphate, O=P(O)(O)Oc1ccccc1: ΔH -0.1 kcal/mol
  broken: C-C in O=C(O)c1ccc(OP(=O)(O)O)cc1 107.6, H-H in hydrogen, [H][H] 104.1
  formed: C-H in formic acid, O=CO 98.4, C-H in phenyl phosphate, O=P(O)(O)Oc1ccccc1 113.4